# Electron affinities of radicals (calculated, isolated molecules, 298.15 K, ±0.5 kcal/mol)

radical: anion, electron affinity (kcal/mol)
C=CCc1cc([O])[nH]n1: C=CCc1cc([O-])[nH]n1, 51.3
C=CCC1=N[N]C(O)=C1: C=CCc1cc(O)[n-]n1, 60.6
C=CCC1=N[N]C=C1: C=CCc1cc[n-]n1, 66.9